## Tautomeric equilibria (calculated, gas phase, 298.15 K, ±0.7 kcal/mol)

{"tautomer_a": "COc1cccc(NC(=O)CC(N)=O)c1", "tautomer_b": "COc1cccc(N=C(O)C=C(N)O)c1", "delta_h_a_to_b_kcal_per_mol": 25.8, "delta_g_a_to_b_kcal_per_mol": 26.3}
{"tautomer_a": "COc1cccc(NC(=O)CC(N)=O)c1", "tautomer_b": "COc1cccc(NC(=O)C=C(N)O)c1", "delta_h_a_to_b_kcal_per_mol": 8.4, "delta_g_a_to_b_kcal_per_mol": 9.2}
{"tautomer_a": "COc1cccc(NC(=O)CC(N)=O)c1", "tautomer_b": "COc1cccc(NC(=O)CC(=N)O)c1", "delta_h_a_to_b_kcal_per_mol": 13.6, "delta_g_a_to_b_kcal_per_mol": 14.7}
{"tautomer_a": "COc1cccc(NC(=O)CC(N)=O)c1", "tautomer_b": "COc1cccc(N=C(O)CC(N)=O)c1", "delta_h_a_to_b_kcal_per_mol": 13.2, "delta_g_a_to_b_kcal_per_mol": 13.1}